# Geometry, computed (gas phase, Å, at the energy minimum)

47
C14H27N5O
H 3.3444 0.5711 -2.4011
H -4.7865 0.2203 0.0339
H -1.8313 2.9884 -1.9958
C -1.1451 2.1838 -1.7633
C 4.5250 1.6638 0.5546
O 1.0896 1.4152 -2.0442
H 0.2211 -2.1278 0.4993
H -3.8064 -2.7552 -0.0854
H 4.1334 0.6097 2.3943
C -3.0728 1.3081 -0.6636
C -0.7639 -1.9399 0.9299
H 1.9177 2.0862 -0.4049
N 4.5088 1.3621 -0.8769
H 2.0337 0.5725 1.1217
C -0.9233 0.2418 -0.3130
C 4.1710 0.4026 1.3238
N 2.2482 1.9520 -1.3618
H -0.6079 -1.3915 1.8657
H -3.0045 1.8880 0.2715
H 4.7568 2.1845 -1.4113
H 3.8273 2.4672 0.8322
H -3.1708 -4.0373 1.9374
C -3.6442 -2.2177 0.8550
N -1.3821 -3.2187 1.2664
C 0.1315 2.3920 -2.1241
H -3.6264 1.9083 -1.3848
C -3.8029 0.0038 -0.3892
H -4.6238 -2.0767 1.3194
C 2.8285 -0.1228 0.8318
H -1.7010 -1.6239 -0.9667
H 5.5255 2.0067 0.8134
H 0.4432 3.3316 -2.5598
H -2.8809 -0.3319 1.5069
H 0.0450 0.0714 -0.7738
H -0.7565 0.7856 0.6350
N -1.7419 1.0572 -1.2066
N 2.7779 -0.2984 -0.6194
C -2.9963 -0.8731 0.5562
H 3.3631 -1.0811 -0.8816
H -3.9562 -0.5256 -1.3334
C -2.7437 -3.0493 1.7671
H 4.9430 -0.3493 1.1488
H -1.4062 -3.7985 0.4357
C 3.2329 0.8646 -1.3591
H -2.6728 -2.5585 2.7423
H 2.5795 -1.0774 1.2938
C -1.5994 -1.0840 -0.0168
SMILES: C(=C/N1CC[C@H]2CCNC[C@@H]2C1)/ONC1NCCCN1

57
C19H34N4
H 0.1931 3.8353 -1.4740
H -1.0196 1.8032 2.6743
H -1.0994 -2.1410 1.8979
C -1.9434 -4.1453 1.7656
H -2.2685 2.0101 -1.1065
C -1.2930 1.0768 1.9016
H 0.7916 0.2355 -1.9756
N 4.1796 1.9928 -0.8369
H 2.0164 2.9586 0.3674
H 2.4090 0.3615 0.5565
H -3.8183 -3.4854 -0.8907
N 4.8319 -0.3767 -0.6160
C 2.3949 0.2746 -0.5373
C -2.8664 -4.6810 0.6760
C 1.9340 2.8337 -0.7191
C 2.7875 1.6379 -1.1320
H -3.0909 0.5689 0.8190
C -2.7330 1.3607 1.4749
H 2.4267 3.7019 -1.1577
H 3.4052 -0.9222 -2.0103
C 0.4488 2.8358 -1.1140
C -0.2679 1.1888 0.7585
H -1.5352 0.0762 -1.7752
H 5.1242 0.8347 -2.2565
C -3.5258 -3.4092 0.1566
H -3.1272 -1.4891 -1.4139
H -2.7064 3.3886 1.4148
C -2.3312 -1.4470 -0.6790
H 6.1146 1.2445 -0.8533
C 1.0315 -0.2328 -1.0190
N -2.8949 2.6298 0.7691
H 3.2394 -1.7130 -0.4513
C 5.1195 0.9372 -1.1688
C -0.1763 -0.1227 -0.0645
C -1.3974 -2.8663 1.1410
H -1.1525 -4.8368 2.0470
H 4.2596 2.2227 0.1482
H -4.4198 -3.1706 0.7389
H 2.7238 1.5354 -2.2241
C -1.9654 2.7365 -0.3515
H -0.0107 -0.8798 0.7027
H 4.9508 -0.3477 0.3903
H -3.3819 1.3739 2.3516
N -2.5046 -2.3706 0.3310
H -2.5212 -3.9037 2.6586
H 1.1184 -1.2997 -1.2498
H -1.2323 0.0879 2.3651
C -0.5010 2.5270 0.0398
H -0.5251 -3.0774 0.5096
H -2.0797 3.7272 -0.7965
C 3.4630 -0.7575 -0.9287
H -2.2742 -5.1421 -0.1158
H 0.2667 2.1677 -1.9569
H -0.2955 3.2913 0.8046
C -1.3954 -0.4966 -0.8655
H -3.5864 -5.4120 1.0371
H 0.7104 1.2699 1.2426
SMILES: C(=C/N1CCCC1)/[C@H]1C[C@H]2CNCN[C@@H]2CC[C@H]2CNCC[C@H]21

57
C19H34N4
C 1.1270 2.1616 -4.4292
H -2.1598 -0.6365 -0.9790
H -1.6102 -2.8569 2.1574
C -0.7146 0.2526 3.2193
H -0.8774 -2.5797 -0.1843
H 0.8698 1.0129 2.0002
C -0.2537 -2.2324 0.6447
H 1.9153 1.5390 -4.8548
H -0.7903 -1.7311 3.9337
H 1.1710 2.8347 3.8695
H -1.4296 2.1774 4.9512
H 1.5223 3.1652 -4.2899
H 0.1060 2.2097 -6.3766
C -0.2406 0.1921 -0.3197
H -2.1277 -0.4032 -3.2339
C -0.1132 2.1089 -5.3158
H 2.5262 -4.1195 0.6319
H 0.5138 0.8520 -0.7495
C -0.3481 1.9946 4.8687
H -0.3338 -0.0183 5.2047
H -1.1091 2.0049 0.3494
N 2.0096 -3.2623 0.4935
H -2.0245 -1.3071 1.4929
H -1.9344 0.6196 0.9729
H 2.3188 -0.8380 -1.1001
C -1.2680 -0.1534 -1.3645
H 0.1510 2.3005 -2.4889
H 2.8773 -3.0881 -1.3950
H 0.1073 2.1808 5.8400
C -1.2698 -0.0050 -2.7039
C 1.9058 -2.9471 -0.9230
H 0.6100 -1.3956 2.9523
H -1.4580 2.8664 2.6207
N -0.3403 0.5500 -3.5571
C 0.6325 1.5467 -3.1246
H -0.2716 -0.0352 -5.5882
H 1.2382 -0.7384 0.9296
H -0.8063 2.9011 -5.0293
C -0.2039 1.1919 2.1189
H 1.1945 -3.6136 -1.4350
C -0.3860 2.6422 2.5882
C -0.9349 1.0154 0.7841
C -1.1790 -1.9097 1.8223
H 0.8960 -1.3741 -1.9899
H -1.8066 0.4178 3.2880
N -0.0556 0.6237 4.4721
C -0.7053 0.7499 -4.9621
N 0.1633 2.9400 3.9044
H -1.7878 0.7176 -5.0856
H 0.1907 -4.3386 0.7670
C -0.4696 -1.2394 3.0105
H 0.7751 -3.4158 2.1525
H 1.4432 1.0916 -2.5563
C 1.4475 -1.4956 -1.0553
C 0.6743 -3.3968 1.0662
C 0.5658 -1.0494 0.1279
H 0.0573 3.3201 1.8572
SMILES: C(=C/N1CCCC1)/[C@H]1C[C@H]2CNCN[C@@H]2CC[C@@H]2CNCC[C@H]21

57
C19H34N4
C -1.9801 0.6190 -2.4327
H 1.1969 2.7951 0.4303
H 1.8217 0.1492 -2.0619
H -2.4114 1.3323 -3.1275
N -1.0753 0.6984 3.2246
H 3.4226 1.7411 0.4566
C 2.9802 0.9027 1.0135
C -0.6634 0.2962 0.4271
H 5.8902 -0.6061 1.7401
H 2.0611 -0.9701 0.4660
C -2.3649 -1.7607 -1.8532
H -1.0400 2.3795 0.3115
N 4.0586 0.3608 1.8498
H 5.4737 -1.6067 -0.3486
H -1.0906 -1.3760 3.4254
H -0.0090 -0.9859 -1.1233
H 2.5074 2.1333 2.6309
C -3.5483 -2.6581 -2.2360
C 5.1456 -0.1779 1.0710
H -5.5951 -2.0705 -2.7752
H -0.2301 1.6937 -2.4458
H -0.6221 -1.7833 0.9883
C 1.9356 1.4858 1.9640
H 0.6207 -0.8460 1.7916
C -0.5686 1.7074 1.0367
H 1.5188 0.7088 2.6031
C -0.7200 0.8300 -2.0118
C 1.5211 0.4757 -1.0608
C 0.8131 2.3258 1.3375
C 3.7308 -0.6423 -0.7867
H 0.6140 3.1576 2.0176
H -4.7392 0.4582 -2.4121
C -4.7542 -1.7207 -2.1805
C 2.5051 -0.1122 -0.0427
H -2.5141 1.5878 1.9404
C -0.4099 -0.8160 1.4529
H -3.4203 -3.0250 -3.2546
N 4.6860 -1.2129 0.1510
H 1.6162 1.5627 -1.0807
H -1.4893 -1.9575 -2.4778
H -4.0886 -0.4433 -3.7940
C 0.0415 0.0909 -0.9341
H -5.0867 -1.5867 -1.1508
H 4.1663 0.1880 -1.3699
H -3.6425 -3.5201 -1.5795
C -4.1638 -0.4215 -2.6975
H -1.4080 2.7015 2.7625
H 3.4192 -1.4123 -1.4939
C -1.3093 -0.6267 2.6646
H 5.6044 0.6661 0.5351
C -1.4722 1.7294 2.2725
H -1.5998 0.8064 4.0820
H 3.6767 -0.3807 2.4273
N -2.8497 -0.3946 -2.0677
H -2.3597 -0.7568 2.3536
H -2.0715 -1.9063 -0.8117
H -1.7298 0.1936 0.1835
SMILES: C(=C/N1CCCC1)/[C@H]1C[C@H]2CNCN[C@@H]2CC[C@@H]2CNCC[C@@H]21

55
C20H31N3O
H 1.1684 -4.8854 2.8664
H 0.8650 -3.1596 -2.3240
C 0.3721 -4.3195 2.4176
C -0.7476 1.5411 2.4473
H -2.5667 -3.3714 1.7543
H -0.7105 4.2283 -0.7044
H -1.6922 1.4141 -1.4200
C -1.6953 1.7343 -0.3773
C 0.2849 -2.4407 -1.7296
C -2.1020 0.9674 2.0164
H 0.0156 0.7587 2.4338
C 1.9870 -1.8546 -0.0299
H -1.2684 -1.0143 -1.9784
C 1.4432 -0.5654 -3.3317
H -1.4108 -2.4141 -3.0330
H 2.2042 3.9265 0.0099
C 1.1925 4.1292 0.3593
H -2.8708 1.7227 2.2097
H 1.7420 2.7497 1.9751
H 1.0998 5.2113 0.4368
H 1.7949 0.3137 -3.8693
H 0.0233 -1.4970 -4.6479
H -1.5384 -5.1506 3.2394
C 1.5560 -0.3153 -1.8421
N 1.1902 -1.4917 -1.0908
H -1.1859 3.4115 1.5588
H 0.8579 4.1523 2.5438
H 0.5409 3.3952 -1.6245
C 0.0036 -0.9140 -3.7263
H -0.8071 1.9026 3.4765
H -2.4048 2.5643 -0.2916
C -0.3188 2.2485 0.0336
C 1.7354 -2.6706 1.0188
C 0.1432 3.5517 -0.6228
C 0.7391 1.1706 -0.1893
H 2.1148 -1.3909 -3.5751
H 1.7391 1.5456 0.0645
C -0.9765 -4.4726 2.6223
C 0.4897 -3.2595 1.4826
H -3.1585 0.2868 0.2657
O 0.7171 0.7917 -1.5571
H -2.3520 0.0975 2.6268
C -0.7042 -1.6982 -2.6125
N -0.7188 -2.7911 1.1479
H 2.5842 -2.8576 1.6623
H 2.5850 -0.0563 -1.5618
H -0.5501 -0.0007 -3.9370
C -0.3719 2.6747 1.5095
H 0.5453 0.2963 0.4320
C 0.9330 3.4382 1.7245
H -1.5114 -0.2902 0.3711
H 2.9705 -1.3931 -0.0515
C -2.1425 0.5865 0.5339
H -0.2481 -2.9900 -0.9614
N -1.5846 -3.5466 1.8489
SMILES: C(=C/N1CCCC[C@H]1OC[C@@]12CCCC[C@H]1CCC2)/c1cc[nH]n1

55
C20H31N3O
H 5.2203 -6.1540 0.7476
C -1.3999 0.3631 0.6852
H -2.6590 -1.3823 -1.1956
C 1.8786 -1.7604 0.9509
C 3.5923 -5.6515 2.0077
N 4.4946 -5.5164 1.0124
C -3.3697 -0.6269 -1.5407
H 1.9740 -4.3085 2.6216
H -3.9850 -0.0636 0.4613
H 0.4011 -0.3456 2.3387
C 1.8614 1.2350 2.0994
C -3.2768 3.4762 -0.4039
C 0.7918 0.3038 1.5457
H -1.8699 2.9118 1.1502
H -1.1064 -0.5142 0.1042
C -2.3617 1.2389 -0.1011
H -1.1954 1.3195 -3.4032
C 1.9749 0.1513 -0.5753
C -3.6094 0.4130 -0.4487
H -0.7686 0.0943 -2.2264
C -2.8293 0.0333 -2.8039
C 3.1134 1.0262 -0.0639
H -4.3618 3.4182 -0.4857
H -3.5901 0.7052 -3.2100
H -0.7404 2.2016 -1.0895
N 1.3267 -0.5727 0.5107
H 1.4006 1.9185 2.8123
H 3.8870 0.3936 0.3778
H -4.3011 -1.1530 -1.7561
C -1.7248 1.8236 -1.3770
H 2.3080 -0.5694 -1.3192
H 2.5845 0.6195 2.6405
H 3.5659 1.5682 -0.8956
N 4.3463 -4.3700 0.3209
C 2.8017 -4.5297 1.9725
H -3.0368 4.5076 -0.1520
H -3.4958 2.2964 1.4457
H 1.2173 0.7818 -1.0437
H 1.8655 2.6829 0.5110
C -2.6120 3.0309 -1.7278
C -2.7582 2.5033 0.6677
H 3.3776 2.5987 1.4028
H -2.0204 3.8264 -2.1795
C 3.3130 -3.7540 0.8994
H 1.3836 -2.1546 1.8322
H -4.3963 1.0933 -0.7859
O -0.2374 1.1037 1.0277
H 3.5799 -6.5158 2.6474
H 3.4317 -2.0912 -0.4598
H -1.8872 0.0136 1.6057
H -2.6351 -0.7175 -3.5712
H -3.3707 2.7518 -2.4594
C 2.5717 1.9963 0.9833
C 2.8857 -2.4592 0.3969
C -1.5497 0.8090 -2.5045
SMILES: C(=C\N1CCCC[C@H]1OC[C@]12CCCC[C@H]1CCC2)/c1cc[nH]n1